Reaction enthalpies from bond strengths, computed (gas phase, 298.15 K, bond dissociation enthalpies in kcal/mol, machine-learned potential, ±0.6 kcal/mol)

NC(Br)C(=O)OCC1CC1 + hydrogen fluoride (F) -> NC(Br)C(=O)OCF + cyclopropane (C1CC1)
Broken: C-C in NC(Br)C(=O)OCC1CC1 100.0, F-H in hydrogen fluoride (F) 136.3
Formed: C-F in NC(Br)C(=O)OCF 114.8, C-H in cyclopropane (C1CC1) 108.7
ΔH = 236.3 - 223.5 = 12.8 kcal/mol

N#CCOC(=O)c1cccc(N)c1 + ammonia (N) -> N#CCN + Nc1cccc(C(=O)O)c1
Broken: C-O in N#CCOC(=O)c1cccc(N)c1 76.5, N-H in ammonia (N) 107.2
Formed: C-N in N#CCN 77.8, O-H in Nc1cccc(C(=O)O)c1 109.2
ΔH = 183.7 - 187.0 = -3.3 kcal/mol

Cc1ccc(CC(O)(Br)C#N)cc1 + hydrogen ([H][H]) -> water (O) + Cc1ccc(CC(Br)C#N)cc1
Broken: O-C in Cc1ccc(CC(O)(Br)C#N)cc1 86.1, H-H in hydrogen ([H][H]) 104.1
Formed: O-H in water (O) 118.6, C-H in Cc1ccc(CC(Br)C#N)cc1 90.3
ΔH = 190.2 - 208.9 = -18.7 kcal/mol

FC(F)(F)CC=Cc1cccc(C(F)(F)F)c1 + hydrogen fluoride (F) -> FCC=Cc1cccc(C(F)(F)F)c1 + fluoroform (FC(F)F)
Broken: C-C in FC(F)(F)CC=Cc1cccc(C(F)(F)F)c1 81.6, F-H in hydrogen fluoride (F) 136.3
Formed: C-F in FCC=Cc1cccc(C(F)(F)F)c1 92.7, C-H in fluoroform (FC(F)F) 106.6
ΔH = 217.9 - 199.3 = 18.6 kcal/mol

CC(=O)ON1CCC(Br)CC1 + bromine (BrBr) -> BrC1CCN(Br)CC1 + CC(=O)OBr
Broken: N-O in CC(=O)ON1CCC(Br)CC1 54.3, Br-Br in bromine (BrBr) 46.0
Formed: N-Br in BrC1CCN(Br)CC1 48.6, O-Br in CC(=O)OBr 42.5
ΔH = 100.3 - 91.1 = 9.2 kcal/mol